Computed enthalpies of isomers (isolated molecules, 298.15 K, from a machine-learned potential, ±1.2 kJ/mol)

C16H25FN4OS

| isomer | relative enthalpy (kJ/mol) |
| --- | --- |
| CCNc1cc(C)c(N(C)[C@@H](S[C@H]2NC[C@@H]2N)C(C)=O)c(F)c1 | 0 |
| CCNc1cc(C)c(N(C)[C@@H](S[C@H]2NC[C@H]2N)C(C)=O)c(F)c1 | 4 |
| CCNc1cc(C)c(N(C)[C@@H](S[C@@H]2NC[C@H]2N)C(C)=O)c(F)c1 | 7 |
| CCNc1cc(C)c(N(C)[C@@H](S[C@@H]2NC[C@@H]2N)C(C)=O)c(F)c1 | 11 |

C6H12FN3O2

| isomer | relative enthalpy (kJ/mol) |
| --- | --- |
| NC[C@@]1(C=O)CCO[C@](N)(F)N1 | 0 |
| NC[C@@]1(C=O)CCO[C@@](N)(F)N1 | 5 |